**Bonds broken and formed, calculated (gas phase, 298.15 K, bond dissociation enthalpies in kcal/mol, ±0.5 kcal/mol)**

C=C(C)COC=CCF + hydrogen peroxide, OO -> C=C(O)COC=CCF + methanol, CO; broken C-C in C=C(C)COC=CCF 101.3, O-O in hydrogen peroxide, OO 50.1; formed C-O in C=C(O)COC=CCF 110.2, C-O in methanol, CO 91.8; ΔH 151.4 - 202.0 = -50.6 kcal/mol